## Conformers, computed (isolated molecules, atoms numbered as in the SMILES, hydrogens last, from a machine-learned potential, ±0.004 eV)

### CC(=O)/C=C\C=N/F

conformer,shape,energy above the lowest (eV)
1,C1-C2-C4-C5 170°; C4-C5-C6-N7 178°,0.000
2,C1-C2-C4-C5 -3°; C4-C5-C6-N7 180°,0.124
3,C1-C2-C4-C5 -20°; C4-C5-C6-N7 -60°,0.247

### CC(=O)/C=C\C=N/N(C)C

conformer,shape,energy above the lowest (eV)
1,C1-C2-C4-C5 -169°; C4-C5-C6-N7 -164°; C6-N7-N8-C9 -166°,0.000
2,C1-C2-C4-C5 -4°; C4-C5-C6-N7 161°; C6-N7-N8-C9 -72°,0.066

### CC(=O)/C=C\C=N\c1ccc(Cl)cc1

conformer,shape,energy above the lowest (eV)
1,C1-C2-C4-C5 174°; C4-C5-C6-N7 177°; C6-N7-C8-C9 36°,0.000
2,C1-C2-C4-C5 179°; C4-C5-C6-N7 -178°; C6-N7-C8-C9 147°,0.002
3,C1-C2-C4-C5 1°; C4-C5-C6-N7 -179°; C6-N7-C8-C9 -40°,0.115

### CC(=O)C/C=C/C=N

conformer,shape,energy above the lowest (eV)
1,C1-C2-C4-C5 -167°; C2-C4-C5-C6 131°; C5-C6-C7-N8 -179°,0.000
2,C1-C2-C4-C5 -94°; C2-C4-C5-C6 117°; C5-C6-C7-N8 -179°,0.011
3,C1-C2-C4-C5 -172°; C2-C4-C5-C6 129°; C5-C6-C7-N8 -179°,0.046
4,C1-C2-C4-C5 89°; C2-C4-C5-C6 -115°; C5-C6-C7-N8 180°,0.058